**Computed electron affinities of radicals (gas phase, 298.15 K, ±2 kJ/mol)**

radical,anion,electron affinity (kJ/mol)
C=C(C)CSS[CH]S(C)=O,C=C(C)CSS[CH-]S(C)=O,239
[CH2]S(=O)CSSCC(=C)C,C=C(C)CSSCS([CH2-])=O,211
O=CC1=C[N]C([N+](=O)[O-])=N1,O=Cc1c[n-]c([N+](=O)[O-])n1,421